Reaction energies, calculated (isolated molecules, 298.15 K, from a machine-learned potential, ±4 kJ/mol):

{"reaction": "CC(C)C1CCC(=O)C(Cc2ccccc2)C1 + chlorine (ClCl) -> CC(C)C1CCC(=O)C(Cc2ccccc2Cl)C1 + hydrogen chloride (Cl)", "type": "chlorination of the aromatic ring", "reaction_enthalpy_kj_per_mol": -127.3}
{"reaction": "CC(C)C1CCC(=O)C(Cc2ccccc2)C1 + methane (C) -> CC1CCC(=O)C(Cc2ccccc2)C1 + propane (CCC)", "type": "exchange of groups with methane", "reaction_enthalpy_kj_per_mol": 11.0}
{"reaction": "CC(C)C1CCC(=O)C(Cc2ccccc2)C1 + hydroxylamine (NO) -> CC(C)C1CCC(=NO)C(Cc2ccccc2)C1 + water (O)", "type": "oxime formation", "reaction_enthalpy_kj_per_mol": -38.9}
{"reaction": "CC(C)C1CCC(=O)C(Cc2ccccc2)C1 + chlorine (ClCl) -> CC(C)C1CC(Cl)C(=O)C(Cc2ccccc2)C1 + hydrogen chloride (Cl)", "type": "chlorination of a saturated carbon", "reaction_enthalpy_kj_per_mol": -121.5}
{"reaction": "CC(C)C1CCC(=O)C(Cc2ccccc2)C1 + methanol (CO) -> COC1(O)CCC(C(C)C)CC1Cc1ccccc1", "type": "addition of methanol to the carbonyl group", "reaction_enthalpy_kj_per_mol": -40.1}
{"reaction": "CC(C)C1CCC(=O)C(Cc2ccccc2)C1 + methylamine (CN) -> CN=C1CCC(C(C)C)CC1Cc1ccccc1 + water (O)", "type": "imine formation with methylamine", "reaction_enthalpy_kj_per_mol": -0.3}
{"reaction": "CC(C)C1CCC(=O)C(Cc2ccccc2)C1 + hydrogen ([H][H]) -> CC(C)C1CCC(O)C(Cc2ccccc2)C1", "type": "hydrogenation of the C=O bond", "reaction_enthalpy_kj_per_mol": -58.7}
{"reaction": "CC(C)C1CCC(=O)C(Cc2ccccc2)C1 + hydrogen cyanide (C#N) -> CC(C)C1CCC(O)(C#N)C(Cc2ccccc2)C1", "type": "addition of hydrogen cyanide to the carbonyl group", "reaction_enthalpy_kj_per_mol": -52.2}